Geometry (calculated, isolated molecules, Å, at the energy minimum)

28
C14H10FN3
H 2.51 -3.27 -2.38
H -0.52 4.64 -1.20
H -0.34 -1.46 1.98
N -0.16 3.07 0.08
F -2.52 0.75 1.42
H 2.55 -0.74 -2.00
C 1.88 -3.36 -1.50
C 0.26 1.19 1.57
C 0.29 -1.29 1.12
C -2.90 2.56 -0.02
C -2.04 1.79 0.72
C -0.68 2.05 0.77
H -2.97 4.26 -1.34
C -2.35 3.62 -0.74
C 1.51 0.17 -0.37
C 1.52 -2.20 -0.78
N 1.49 -4.56 -1.16
N 0.29 -3.65 0.71
H -3.96 2.33 -0.04
H 0.39 -5.63 0.23
C 0.69 -0.02 0.77
H -0.23 0.86 2.48
C 0.70 -4.63 -0.05
C 0.70 -2.40 0.35
C 1.92 -0.89 -1.13
H 1.12 1.79 1.82
C -0.98 3.83 -0.66
H 1.81 1.18 -0.64

Structure: Fc1cccnc1Cc1ccc2cncnc2c1

28
C14H9FN4
C -1.08 3.32 0.57
C -0.63 2.04 0.37
H -0.30 1.42 1.19
C 0.91 -4.00 2.03
N 1.45 -1.45 2.80
C 1.84 -2.47 3.52
C -0.61 1.51 -0.95
H -1.87 5.09 -0.39
H -0.62 0.31 -4.66
C 1.60 -3.80 3.21
C -1.05 1.92 -3.33
N -1.50 3.64 -1.78
C -0.62 0.66 -3.64
N 0.37 -0.67 0.92
H -1.11 3.75 1.56
H 0.67 -5.00 1.70
H 0.17 -1.19 -2.86
N 0.51 -3.00 1.25
C -1.51 4.08 -0.54
C -0.16 0.20 -1.29
C 0.31 -0.81 -0.35
H 0.64 -1.75 -0.80
H -1.41 2.60 -4.09
C 0.80 -1.77 1.67
H 1.93 -4.60 3.85
C -1.06 2.37 -1.99
C -0.17 -0.20 -2.61
F 2.50 -2.18 4.64

Structure: Fc1ccnc(/N=C/c2cccc3ncccc23)n1